**Calculated tautomeric equilibria (isolated molecules, 298.15 K, ±1.9 kJ/mol)**

tautomer A,tautomer B,ΔH (A to B) (kJ/mol),ΔG (A to B) (kJ/mol)
O=CC(C=CC1CC1)C(F)(F)F,OC=C(C=CC1CC1)C(F)(F)F,13,16
CSc1cccc2cc(C(N)=O)[nH]c12,CSc1cccc2c1=NC(C(N)=O)C=2,126,127
CSc1cccc2cc(C(N)=O)[nH]c12,CSc1cccc2cc(C(=N)O)[nH]c12,53,55
CSc1cccc2cc(C(N)=O)[nH]c12,CSc1cccc2c1=NC(C(=N)O)C=2,184,186
CSc1cccc2cc(C(N)=O)[nH]c12,CSc1cccc2c1=NC(=C(N)O)C=2,108,110
O=C1CC(CCO)C(=O)N1,O=C1CC(CCO)C(O)=N1,72,69
O=C1CC(CCO)C(=O)N1,OCCC1C=C(O)N=C1O,140,140
O=C1CC(CCO)C(=O)N1,O=C1NC(O)=CC1CCO,98,97
O=C1CC(CCO)C(=O)N1,O=C1CC(CCO)=C(O)N1,83,83
CP(C)(=O)CC(=O)NCS,CP(C)(=O)CC(O)=NCS,59,59
CP(C)(=O)CC(=O)NCS,CP(C)(=O)C=C(O)NCS,58,59